**Bonds broken and formed (calculated, isolated molecules, 298.15 K, bond dissociation enthalpies in kcal/mol, machine-learned potential, ±0.5 kcal/mol)**

CN(CCN)C(=O)CC1CC1 + water, O -> hydroxylamine, NO + CCN(C)C(=O)CC1CC1; broken N-C in CN(CCN)C(=O)CC1CC1 87.3, O-H in water, O 118.6; formed N-O in hydroxylamine, NO 63.6, C-H in CCN(C)C(=O)CC1CC1 102.2; ΔH 205.9 - 165.8 = 40.1 kcal/mol

CN(CCN)C(=O)CCO + hydrogen, [H][H] -> CCC(=O)N(C)CCN + water, O; broken C-O in CN(CCN)C(=O)CCO 99.0, H-H in hydrogen, [H][H] 104.1; formed C-H in CCC(=O)N(C)CCN 101.7, O-H in water, O 118.6; ΔH 203.1 - 220.3 = -17.2 kcal/mol